# Tautomeric equilibria, computed (isolated molecules, 298.15 K, ±0.017 eV)

tautomer A,tautomer B,ΔH (A to B) (eV),ΔG (A to B) (eV),B at equilibrium (%)
C=Cc1ccc(C=O)[nH]1,C=CC1=NC(C=O)C=C1,0.979,0.964,<1
C=Cc1ccc(C=O)[nH]1,C=CC1=NC(=CO)C=C1,0.633,0.651,<1
C=Cc1ccc(C=O)[nH]1,CC=C1C=CC(C=O)=N1,0.583,0.575,<1
C=Cc1ccc(N)[nH]1,C=CC1=CCC(N)=N1,0.172,0.199,<1
C=Cc1ccc(N)[nH]1,CC=C1C=CC(N)=N1,-0.101,-0.084,96
C=Cc1ccc(N)[nH]1,CC=C1C=CC(=N)N1,-0.019,-0.032,77